Conformers of CC(=O)O[C@H]1N[C@@H]1N (calculated, gas phase, atoms numbered as in the SMILES, hydrogens last, ±0.004 eV):

| conformer | shape | energy above the lowest (eV) |
| --- | --- | --- |
| 1 | C1-C2-O4-C5 -180°; C2-O4-C5-N6 -154°; N6-C7-N8-H15 97° | 0.000 |
| 2 | C1-C2-O4-C5 -175°; C2-O4-C5-N6 90°; N6-C7-N8-H15 -46° | 0.039 |
| 3 | C1-C2-O4-C5 -180°; C2-O4-C5-N6 -175°; N6-C7-N8-H15 -42° | 0.058 |
| 4 | C1-C2-O4-C5 179°; C2-O4-C5-N6 -175°; N6-C7-N8-H15 -51° | 0.095 |
| 5 | C1-C2-O4-C5 -179°; C2-O4-C5-N6 -40°; N6-C7-N8-H15 -33°; hydrogen bond N6-H···O3 2.24 Å | 0.131 |

16
CC(=O)O[C@H]1N[C@@H]1N conformer 1, 0.000 eV
C -2.4017 -0.5330 1.6147
C -1.2224 -0.6993 0.7065
O -0.5457 -1.6895 0.6026
O -0.9981 0.4295 -0.0008
C 0.0931 0.3427 -0.8857
N 0.6865 1.6183 -1.1800
C 1.4522 0.6140 -0.4139
N 2.5064 -0.0777 -1.0861
H -3.2718 -0.2314 1.0361
H -2.1950 0.2568 2.3339
H -2.5946 -1.4665 2.1302
H -0.0452 -0.3851 -1.6720
H 1.0129 1.6148 -2.1401
H 1.5753 0.8984 0.6244
H 3.4022 0.3479 -0.8935
H 2.5460 -1.0399 -0.7762

16
CC(=O)O[C@H]1N[C@@H]1N conformer 2, 0.039 eV
C 0.0257 0.1264 3.0448
C 0.0537 0.6872 1.6574
O 0.3437 1.8139 1.3575
O -0.2865 -0.2587 0.7461
C -0.1674 0.1642 -0.5860
N 1.1292 -0.0678 -1.1937
C -0.0596 -0.8525 -1.6246
N -0.7225 -0.6690 -2.8702
H -0.8415 -0.5137 3.1808
H 0.0246 0.9388 3.7623
H 0.9173 -0.4821 3.1883
H -0.6825 1.0933 -0.7882
H 1.3371 0.6746 -1.8525
H 0.0018 -1.8851 -1.3141
H -0.8768 0.3077 -3.0777
H -0.1963 -1.0770 -3.6302

16
CC(=O)O[C@H]1N[C@@H]1N conformer 3, 0.058 eV
C -0.6871 -2.7488 -0.7643
C -0.7290 -1.2525 -0.8080
O -1.0523 -0.5802 -1.7484
O -0.3508 -0.7273 0.3844
C -0.3629 0.6822 0.4456
N 0.1394 1.2363 1.6818
C 0.9266 1.3725 0.4205
N 1.0887 2.6488 -0.1770
H -0.9775 -3.1435 -1.7308
H 0.3170 -3.0801 -0.5086
H -1.3623 -3.1116 0.0078
H -1.2588 1.1219 0.0320
H 0.5191 0.4909 2.2559
H 1.7947 0.7329 0.3354
H 0.2203 3.1654 -0.1546
H 1.7748 3.1932 0.3284

16
CC(=O)O[C@H]1N[C@@H]1N conformer 4, 0.095 eV
C -2.8122 -0.8557 -0.6325
C -1.5540 -0.6463 0.1530
O -1.4684 -0.6071 1.3521
O -0.4930 -0.5101 -0.6749
C 0.7372 -0.2940 -0.0261
N 1.8148 -0.0405 -0.9501
C 1.3506 1.0340 -0.0243
N 2.0871 1.4821 1.1037
H -2.9727 -0.0084 -1.2954
H -3.6484 -0.9640 0.0482
H -2.7115 -1.7439 -1.2523
H 0.8874 -0.9464 0.8233
H 2.6673 -0.4663 -0.6043
H 0.8389 1.8218 -0.5576
H 2.3793 0.7236 1.7023
H 2.8975 2.0212 0.8350